Electron affinities of radicals, calculated (isolated molecules, 298.15 K, from a machine-learned potential, ±0.02 eV)

radical: anion, electron affinity (eV)
- [O]B(O)COP(=O)(O)O: O=P(O)(O)OCB([O-])O, 3.877
- C[N+]([O-])=CC([O])=O: C[N+]([O-])=CC(=O)[O-], 3.981
- [O]P(=O)(O)OCB(O)O: O=P([O-])(O)OCB(O)O, 4.689